Calculated conformers (isolated molecules, atoms numbered as in the SMILES, hydrogens last, machine-learned potential, ±0.004 eV)

CC(=O)CCSC(=O)CC#N

conformer: shape | ΔE (eV)
- 1: C1-C2-C4-C5 -167°; C2-C4-C5-S6 68°; C4-C5-S6-C7 79°; C5-S6-C7-O8 4°; S6-C7-C9-C10 95° | 0.000
- 2: C1-C2-C4-C5 168°; C2-C4-C5-S6 -68°; C4-C5-S6-C7 -81°; C5-S6-C7-O8 2°; S6-C7-C9-C10 -142° | 0.004
- 3: C1-C2-C4-C5 170°; C2-C4-C5-S6 -68°; C4-C5-S6-C7 -81°; C5-S6-C7-O8 3°; S6-C7-C9-C10 100° | 0.024
- 4: C1-C2-C4-C5 -176°; C2-C4-C5-S6 -177°; C4-C5-S6-C7 -75°; C5-S6-C7-O8 -3°; S6-C7-C9-C10 -93° | 0.029
- 5: C1-C2-C4-C5 -171°; C2-C4-C5-S6 -177°; C4-C5-S6-C7 -77°; C5-S6-C7-O8 2°; S6-C7-C9-C10 -150° | 0.032

CC(=O)CCSC(=O)CC(=O)O

- 1: C1-C2-C4-C5 152°; C2-C4-C5-S6 -64°; C4-C5-S6-C7 -72°; C5-S6-C7-O8 -10°; S6-C7-C9-C10 -92° | 0.000
- 2: C1-C2-C4-C5 172°; C2-C4-C5-S6 177°; C4-C5-S6-C7 75°; C5-S6-C7-O8 5°; S6-C7-C9-C10 95° | 0.044
- 3: C1-C2-C4-C5 -167°; C2-C4-C5-S6 68°; C4-C5-S6-C7 81°; C5-S6-C7-O8 -4°; S6-C7-C9-C10 -98° | 0.054
- 4: C1-C2-C4-C5 165°; C2-C4-C5-S6 -69°; C4-C5-S6-C7 -77°; C5-S6-C7-O8 -5°; S6-C7-C9-C10 -78° | 0.061
- 5: C1-C2-C4-C5 171°; C2-C4-C5-S6 177°; C4-C5-S6-C7 76°; C5-S6-C7-O8 -3°; S6-C7-C9-C10 -98° | 0.077

CC(=O)CCSC(=O)CC(C)=O

- 1: C1-C2-C4-C5 153°; C2-C4-C5-S6 -64°; C4-C5-S6-C7 -72°; C5-S6-C7-O8 -10°; S6-C7-C9-C10 -91° | 0.000
- 2: C1-C2-C4-C5 -166°; C2-C4-C5-S6 67°; C4-C5-S6-C7 81°; C5-S6-C7-O8 0°; S6-C7-C9-C10 115° | 0.007
- 3: C1-C2-C4-C5 168°; C2-C4-C5-S6 -69°; C4-C5-S6-C7 -80°; C5-S6-C7-O8 1°; S6-C7-C9-C10 112° | 0.018
- 4: C1-C2-C4-C5 -174°; C2-C4-C5-S6 -175°; C4-C5-S6-C7 -76°; C5-S6-C7-O8 -2°; S6-C7-C9-C10 -113° | 0.023
- 5: C1-C2-C4-C5 172°; C2-C4-C5-S6 178°; C4-C5-S6-C7 75°; C5-S6-C7-O8 6°; S6-C7-C9-C10 95° | 0.048